Distorted molecules: calculated positions (Å), relaxed positions (Å), forces (eV/Å, ±0.009) and work on the way back, half of force times distance (eV); atoms in the order of the SMILES, hydrogens last

## N#CCc1cccc(/C=C/N)c1

Positions:
N1 1.77 -0.67 -3.93
C2 0.78 -0.95 -3.32
C3 -0.48 -1.26 -2.58
C4 -0.72 -0.25 -1.49
C5 -1.51 0.80 -1.69
C6 -1.83 1.79 -0.66
C7 -1.14 1.44 0.55
C8 -0.27 0.42 0.83
C9 0.35 0.34 2.13
C10 1.41 -0.53 2.32
N11 2.03 -0.60 3.53
C12 -0.07 -0.44 -0.24
H13 -1.35 -1.24 -3.29
H14 -0.33 -2.22 -2.26
H15 -2.05 0.94 -2.66
H16 -2.52 2.52 -0.78
H17 -1.31 2.21 1.42
H18 -0.09 0.87 2.92
H19 1.93 -0.99 1.54
H20 3.08 -0.85 3.61
H21 1.79 -0.10 4.31
H22 0.49 -1.30 -0.09

Relaxed positions:
N1 1.76 -0.70 -3.90
C2 0.78 -0.94 -3.34
C3 -0.45 -1.25 -2.61
C4 -0.71 -0.27 -1.49
C5 -1.55 0.82 -1.69
C6 -1.78 1.71 -0.65
C7 -1.16 1.52 0.58
C8 -0.30 0.44 0.80
C9 0.36 0.30 2.10
C10 1.44 -0.45 2.33
N11 2.02 -0.67 3.57
C12 -0.10 -0.46 -0.26
H13 -1.28 -1.24 -3.33
H14 -0.37 -2.26 -2.22
H15 -2.03 0.97 -2.65
H16 -2.44 2.56 -0.79
H17 -1.34 2.23 1.38
H18 -0.07 0.86 2.92
H19 1.93 -0.99 1.52
H20 3.01 -0.82 3.56
H21 1.74 -0.03 4.29
H22 0.53 -1.33 -0.11

Forces:
N1 -3.14 -0.98 2.09
C2 2.45 1.13 -2.14
C3 -0.11 2.33 -1.84
C4 2.11 -1.87 1.73
C5 -3.46 3.99 -0.65
C6 4.53 -6.09 0.51
C7 -2.86 5.39 1.53
C8 -0.17 -0.25 -1.31
C9 1.86 -2.71 -1.03
C10 -1.68 3.40 1.72
N11 4.42 -2.82 -0.67
C12 -1.31 0.69 -1.07
H13 0.94 -0.12 0.43
H14 -0.12 -2.25 1.14
H15 0.63 -0.33 0.68
H16 -1.54 2.02 -0.16
H17 0.28 -1.65 -1.60
H18 -0.27 0.62 0.92
H19 0.47 -0.86 -1.24
H20 -2.88 0.45 -0.70
H21 -1.27 1.53 1.59
H22 1.15 -1.62 0.07

Work:
N1 0.06
C2 0.03
C3 0.04
C4 0.03
C5 0.11
C6 0.36
C7 0.27
C8 0.02
C9 0.08
C10 0.12
N11 0.06
C12 0.02
H13 0.02
H14 0.07
H15 0.00
H16 -0.02
H17 0.01
H18 -0.01
H19 0.01
H20 0.13
H21 0.07
H22 0.05

Sum of the work: 1.53 eV. Energy above the relaxed shape: 1.58 eV

## COc1ccc(-c2ccnc(CCl)n2)cc1

Positions:
C1 -3.20 -3.80 -0.53
O2 -3.38 -2.48 0.01
C3 -2.41 -1.65 0.12
C4 -1.05 -1.98 -0.41
C5 -0.03 -0.97 -0.39
C6 -0.36 0.26 0.27
C7 0.70 1.28 0.25
C8 0.69 2.42 1.16
C9 1.79 3.28 1.12
N10 2.72 3.01 0.39
C11 2.75 1.92 -0.39
C12 4.02 1.66 -1.20
Cl13 5.02 0.45 -0.34
N14 1.82 1.15 -0.49
C15 -1.60 0.51 0.67
C16 -2.62 -0.48 0.59
H17 -2.85 -3.83 -1.59
H18 -4.12 -4.40 -0.38
H19 -2.38 -4.41 0.00
H20 -0.86 -2.94 -0.76
H21 0.93 -1.19 -0.70
H22 -0.16 2.57 1.72
H23 1.75 4.23 1.72
H24 3.72 1.25 -2.15
H25 4.55 2.59 -1.31
H26 -1.88 1.55 1.07
H27 -3.70 -0.15 1.02

Relaxed positions:
C1 -3.16 -3.82 -0.47
O2 -3.40 -2.54 0.08
C3 -2.36 -1.67 0.10
C4 -1.08 -1.96 -0.38
C5 -0.09 -0.98 -0.31
C6 -0.35 0.27 0.24
C7 0.73 1.28 0.31
C8 0.67 2.39 1.15
C9 1.74 3.26 1.13
N10 2.82 3.07 0.37
C11 2.79 1.97 -0.38
C12 4.01 1.70 -1.21
Cl13 5.05 0.51 -0.39
N14 1.81 1.07 -0.46
C15 -1.64 0.54 0.71
C16 -2.63 -0.41 0.64
H17 -2.86 -3.75 -1.52
H18 -4.09 -4.36 -0.40
H19 -2.38 -4.35 0.09
H20 -0.84 -2.92 -0.80
H21 0.90 -1.19 -0.68
H22 -0.17 2.57 1.80
H23 1.74 4.15 1.76
H24 3.73 1.26 -2.17
H25 4.59 2.60 -1.34
H26 -1.88 1.52 1.11
H27 -3.63 -0.21 0.99

Forces:
C1 1.48 -1.39 0.78
O2 -3.17 -3.70 -0.51
C3 5.81 -4.05 -3.53
C4 -0.60 3.59 1.45
C5 -4.04 -1.42 1.69
C6 3.21 -0.50 -2.69
C7 0.64 2.82 2.88
C8 0.48 -2.43 -2.76
C9 -5.70 1.46 3.84
N10 6.93 0.68 -3.25
C11 5.26 3.91 0.15
C12 -1.25 0.05 0.71
Cl13 -0.03 0.26 -0.19
N14 -5.92 -6.11 -1.30
C15 -2.97 1.19 1.41
C16 -3.33 7.68 3.94
H17 -0.68 0.56 0.41
H18 0.46 1.04 -0.28
H19 -1.08 1.19 -0.28
H20 0.41 -1.39 -0.72
H21 1.65 -0.18 -0.66
H22 -1.62 0.50 1.52
H23 0.33 -0.96 -0.58
H24 0.20 -0.16 -0.17
H25 0.49 0.15 0.00
H26 0.32 -1.64 -0.55
H27 2.74 -1.14 -1.32

Work:
C1 0.07
O2 0.12
C3 0.22
C4 0.07
C5 0.20
C6 0.05
C7 0.10
C8 0.05
C9 0.15
N10 0.40
C11 0.20
C12 0.00
Cl13 0.01
N14 0.25
C15 0.11
C16 0.38
H17 0.04
H18 0.03
H19 0.02
H20 0.00
H21 -0.03
H22 0.07
H23 0.03
H24 0.00
H25 0.01
H26 0.01
H27 0.15

Sum of the work: 2.72 eV. Energy above the relaxed shape: 2.68 eV